Effects of one substituent, calculated (isolated molecules, 298.15 K, ±0.5 kcal/mol)

Addition of hydrogen cyanide to the carbonyl group with C#N

substituent     molecule                  product                       reaction enthalpy (kcal/mol)
phenoxy         CC(C)(C)CC(C=O)Oc1ccccc1  CC(C)(C)CC(Oc1ccccc1)C(O)C#N  -14.5
ethynyl         C#CC(C=O)CC(C)(C)C        C#CC(CC(C)(C)C)C(O)C#N        -14.3
chloro          CC(C)(C)CC(Cl)C=O         CC(C)(C)CC(Cl)C(O)C#N         -14.3
bromo           CC(C)(C)CC(Br)C=O         CC(C)(C)CC(Br)C(O)C#N         -14.1
H               CC(C)(C)CCC=O             CC(C)(C)CCC(O)C#N             -13.2
2-hydroxyethyl  CC(C)(C)CC(C=O)CCO        CC(C)(C)CC(CCO)C(O)C#N        -12.9
aminomethyl     CC(C)(C)CC(C=O)CN         CC(C)(C)CC(CN)C(O)C#N         -12.8

Bond dissociation enthalpy

substituent       molecule                        product                                  bond dissociation enthalpy (kcal/mol)
methylthio        COC(=O)CSC                      [CH3] + CSCC([O])=O                      84.9
H                 COC(C)=O                        [CH3] + CC([O])=O                        87.2
2-furyl           COC(=O)Cc1ccco1                 [CH3] + [O]C(=O)Cc1ccco1                 87.4
isopropenyl       C=C(C)CC(=O)OC                  C=C(C)CC([O])=O + [CH3]                  87.4
methyl            CCC(=O)OC                       CCC([O])=O + [CH3]                       87.6
4-chlorophenyl    COC(=O)Cc1ccc(Cl)cc1            [CH3] + [O]C(=O)Cc1ccc(Cl)cc1            87.7
methoxymethyl     COCCC(=O)OC                     COCCC([O])=O + [CH3]                     87.8
allyl             C=CCCC(=O)OC                    C=CCCC([O])=O + [CH3]                    87.8
ethynyl           C#CCC(=O)OC                     C#CCC([O])=O + [CH3]                     87.9
4-pyridyl         COC(=O)Cc1ccncc1                [CH3] + [O]C(=O)Cc1ccncc1                88.1
4-cyanophenyl     COC(=O)Cc1ccc(C#N)cc1           [CH3] + N#Cc1ccc(CC([O])=O)cc1           88.3
4-nitrophenyl     COC(=O)Cc1ccc([N+](=O)[O-])cc1  [CH3] + [O]C(=O)Cc1ccc([N+](=O)[O-])cc1  88.4
carboxymethyl     COC(=O)CCC(=O)O                 [CH3] + [O]C(=O)CCC(=O)O                 88.9
chloromethyl      COC(=O)CCCl                     [CH3] + [O]C(=O)CCCl                     89.0
dihydroxyboryl    COC(=O)CB(O)O                   [CH3] + [O]C(=O)CB(O)O                   89.2
azidocarbonyl     COC(=O)CC(=O)N=[N+]=[N-]        [CH3] + [N-]=[N+]=NC(=O)CC([O])=O        89.4
cyanomethyl       COC(=O)CCC#N                    [CH3] + N#CCCC([O])=O                    89.8
trifluoromethoxy  COC(=O)COC(F)(F)F               [CH3] + [O]C(=O)COC(F)(F)F               90.0
methylsulfonyl    COC(=O)CS(C)(=O)=O              [CH3] + CS(=O)(=O)CC([O])=O              90.8
nitroamino        COC(=O)CN[N+](=O)[O-]           [CH3] + [O]C(=O)CN[N+](=O)[O-]           91.0

Hydrogenation of the C=C bond with [H][H]

substituent       molecule            product            reaction enthalpy (kcal/mol)
trifluoromethoxy  C=CC(O)OC(F)(F)F    CCC(O)OC(F)(F)F    -33.6
acetoxy           C=CC(O)OC(C)=O      CCC(O)OC(C)=O      -33.1
chloro            C=CC(O)Cl           CCC(O)Cl           -32.6
trifluoromethyl   C=CC(O)C(F)(F)F     CCC(O)C(F)(F)F     -32.5
2-thienyl         C=CC(O)c1cccs1      CCC(O)c1cccs1      -32.2
cyano             C=CC(O)C#N          CCC(O)C#N          -32.2
methoxy           C=CC(O)OC           CCC(O)OC           -32.2
difluoromethyl    C=CC(O)C(F)F        CCC(O)C(F)F        -31.8
formyl            C=CC(O)C=O          CCC(O)C=O          -31.7
2-furyl           C=CC(O)c1ccco1      CCC(O)c1ccco1      -31.7
propargyl         C#CCC(O)C=C         C#CCC(O)CC         -31.7
acetyl            C=CC(O)C(C)=O       CCC(O)C(C)=O       -31.6
fluoromethyl      C=CC(O)CF           CCC(O)CF           -31.5
mercapto          C=CC(O)S            CCC(O)S            -31.4
aminomethyl       C=CC(O)CN           CCC(O)CN           -31.1
methylthio        C=CC(O)SC           CCC(O)SC           -30.8
ethyl             C=CC(O)CC           CCC(O)CC           -30.4
tert-butyl        C=CC(O)C(C)(C)C     CCC(O)C(C)(C)C     -29.4
silyl             C=CC(O)[SiH3]       CCC(O)[SiH3]       -29.1
trimethylsilyl    C=CC(O)[Si](C)(C)C  CCC(O)[Si](C)(C)C  -28.3